A relaxed molecule, calculated positions (Å). Atoms in the order of the SMILES, hydrogens last

25
C8H12F3NO
C 0.750 -1.792 -2.216
C 1.311 -0.599 -2.025
C 2.230 -0.265 -0.892
C 1.550 0.621 0.157
N 0.573 -0.153 0.894
C -0.666 0.009 0.708
C -1.381 0.966 -0.214
C -1.703 2.286 0.440
F -2.462 2.146 1.528
F -0.597 2.946 0.809
F -2.366 3.078 -0.413
O -1.574 -0.733 1.373
C -1.036 -1.671 2.304
H 0.959 -2.617 -1.547
H 0.081 -1.977 -3.044
H 1.079 0.208 -2.715
H 2.571 -1.178 -0.405
H 3.106 0.264 -1.272
H 2.299 0.962 0.870
H 1.138 1.514 -0.322
H -0.789 1.172 -1.100
H -2.325 0.518 -0.518
H -1.896 -2.151 2.756
H -0.411 -2.398 1.792
H -0.437 -1.161 3.054

Bonds of each atom but hydrogen, with their lengths:
C1: C2 1.332, H14 1.083, H15 1.080
C2: C1 1.332, C3 1.497, H16 1.087
C3: C2 1.497, C4 1.532, H17 1.090, H18 1.092
C4: C3 1.532, N5 1.448, H19 1.089, H20 1.094
N5: C4 1.448, C6 1.263
C6: N5 1.263, C7 1.509, O12 1.348
C7: C6 1.509, C8 1.508, H21 1.085, H22 1.088
C8: C7 1.508, F9 1.334, F10 1.340, F11 1.340
F9: C8 1.334
F10: C8 1.340
F11: C8 1.340
O12: C6 1.348, C13 1.427
C13: O12 1.427, H23 1.084, H24 1.087, H25 1.087

Double bonds: C1=C2, N5=C6

N5=C6 E: C4 and O12 on opposite sides

SMILES: C=CCC/N=C(\CC(F)(F)F)OC